**Conformers, computed (isolated molecules, atoms numbered as in the SMILES, hydrogens last, ±0.4 kJ/mol)**

O=C(Oc1cccc2c1CSCC2)c1ccccc1

conformer,shape,ΔE (kJ/mol)
1,O1-C2-O3-C4 0°; C2-O3-C4-C5 -104°; O1-C2-C14-C15 3°,0.00
2,O1-C2-O3-C4 -1°; C2-O3-C4-C5 110°; O1-C2-C14-C15 -2°,2.28
3,O1-C2-O3-C4 0°; C2-O3-C4-C5 75°; O1-C2-C14-C15 178°,4.05
4,O1-C2-O3-C4 0°; C2-O3-C4-C5 -62°; O1-C2-C14-C15 -180°,5.98
5,O1-C2-O3-C4 0°; C2-O3-C4-C5 -69°; O1-C2-C14-C15 178°,6.01

O=C(Oc1cccc2ccccc12)[C@H]1CCCNC1

conformer,shape,ΔE (kJ/mol)
1,O1-C2-O3-C4 -1°; C2-O3-C4-C5 96°; O1-C2-C14-C15 -119°; C2 on C14 axial,0.00
2,O1-C2-O3-C4 -1°; C2-O3-C4-C5 -81°; O1-C2-C14-C15 -16°; C2 on C14 equatorial,2.90
3,O1-C2-O3-C4 1°; C2-O3-C4-C5 -100°; O1-C2-C14-C15 -46°; C2 on C14 equatorial,3.18
4,O1-C2-O3-C4 0°; C2-O3-C4-C5 -95°; O1-C2-C14-C15 126°; C2 on C14 equatorial,4.33
5,O1-C2-O3-C4 -170°; C2-O3-C4-C5 -106°; O1-C2-C14-C15 -91°; C2 on C14 equatorial,13.12

O=C(Oc1cccc2cncnc12)c1ccccc1

conformer,shape,ΔE (kJ/mol)
1,O1-C2-O3-C4 12°; C2-O3-C4-C5 -114°; O1-C2-C14-C15 -175°,0.00
2,O1-C2-O3-C4 -147°; C2-O3-C4-C5 -141°; O1-C2-C14-C15 -143°,22.98
3,O1-C2-O3-C4 -136°; C2-O3-C4-C5 47°; O1-C2-C14-C15 -147°,30.72

O=C(Oc1cccc2cnncc12)c1cccnc1

conformer,shape,ΔE (kJ/mol)
1,O1-C2-O3-C4 0°; C2-O3-C4-C5 -88°; O1-C2-C14-C15 2°,0.00
2,O1-C2-O3-C4 2°; C2-O3-C4-C5 -50°; O1-C2-C14-C15 -179°,0.62
3,O1-C2-O3-C4 0°; C2-O3-C4-C5 -80°; O1-C2-C14-C15 -180°,1.00
4,O1-C2-O3-C4 137°; C2-O3-C4-C5 -41°; O1-C2-C14-C15 150°,25.99
5,O1-C2-O3-C4 137°; C2-O3-C4-C5 -39°; O1-C2-C14-C15 -24°,26.28